**Conformers (computed, gas phase, atoms numbered as in the SMILES, hydrogens last, ±0.4 kJ/mol)**

**CCCC#C[SiH3]**

conformer: shape, energy above the lowest (kJ/mol)
- 1: C1-C2-C3-C4 63°, 0.0
- 2: C1-C2-C3-C4 -180°, 0.5

**CN(C)C#CCC(F)F**

- 1: C5-C6-C7-F8 -67°, 0.0
- 2: C5-C6-C7-F8 67°, 0.2
- 3: C5-C6-C7-F8 -59°, 4.5

**CN(C)C#CCCC#N**

- 1: C5-C6-C7-C8 180°, 0.0
- 2: C5-C6-C7-C8 62°, 1.2
- 3: C5-C6-C7-C8 -61°, 2.6

**CN(C)C#CCCCO**

- 1: C5-C6-C7-C8 -56°; C6-C7-C8-O9 78°; C7-C8-O9-H22 -53°, 0.0
- 2: C5-C6-C7-C8 65°; C6-C7-C8-O9 62°; C7-C8-O9-H22 66°, 4.5
- 3: C5-C6-C7-C8 -65°; C6-C7-C8-O9 -62°; C7-C8-O9-H22 -67°, 5.8
- 4: C5-C6-C7-C8 64°; C6-C7-C8-O9 179°; C7-C8-O9-H22 67°, 6.2
- 5: C5-C6-C7-C8 179°; C6-C7-C8-O9 -61°; C7-C8-O9-H22 -64°, 6.4